Bond dissociation enthalpy by substituent, calculated (isolated molecules, 298.15 K, machine-learned potential, ±1.8 kJ/mol):

substituent: molecule; product; bond dissociation enthalpy (kJ/mol)
4-chlorophenyl: N#CCCC(CN)c1ccc(Cl)cc1; [CH2]CC#N + NC[CH]c1ccc(Cl)cc1; 337
silyl: N#CCCC([SiH3])CN; [CH2]CC#N + NC[CH][SiH3]; 358
carboxymethyl: N#CCCC(CN)CC(=O)O; [CH2]CC#N + NC[CH]CC(=O)O; 371
methyl: CC(CN)CCC#N; C[CH]CN + [CH2]CC#N; 377
H: N#CCCCCN; [CH2]CC#N + [CH2]CN; 383